# Proton affinities (computed, isolated molecules, 298.15 K, from a machine-learned potential, ±2 kJ/mol)

## O=[N+]([O-])Nc1ccc(O)o1

| ion formed | atom | proton affinity (kJ/mol) |
| --- | --- | --- |
| O=[N+]([O-])Nc1ccc([OH2+])o1 | O | 672 |

## NCNS(=O)(=O)c1cccc(F)c1

| ion formed | atom | proton affinity (kJ/mol) |
| --- | --- | --- |
| [NH3+]CNS(=O)(=O)c1cccc(F)c1 | N | 912 |

## CC(=O)C1CCC(Cc2ccccc2)C1

| ion formed | atom | proton affinity (kJ/mol) |
| --- | --- | --- |
| CC(=[OH+])C1CCC(Cc2ccccc2)C1 | O | 887 |